## Geometry, calculated (gas phase, Å, at the energy minimum)

### O=C(Nc1ccccc1)N[C@H]1C[C@H]1NCc1ccccc1, C17H19N3O

Rotational constants (GHz): 0.420, 0.283, 0.233

40
O=C(Nc1ccccc1)N[C@H]1C[C@H]1NCc1ccccc1
O 1.46 -3.27 0.61
C 0.68 -2.39 0.32
N -0.67 -2.54 0.60
C -1.78 -1.75 0.25
C -2.84 -1.66 1.14
C -3.98 -0.93 0.82
C -4.06 -0.25 -0.39
C -3.00 -0.34 -1.28
C -1.87 -1.09 -0.98
N 1.05 -1.22 -0.28
C 2.43 -0.98 -0.49
C 2.99 -1.19 -1.88
C 2.82 0.20 -1.34
N 1.80 1.04 -1.90
C 1.63 2.29 -1.16
C 0.92 2.04 0.15
C -0.47 1.88 0.17
C -1.13 1.55 1.35
C -0.40 1.38 2.52
C 0.98 1.55 2.52
C 1.63 1.88 1.33
H -0.84 -3.32 1.21
H -2.78 -2.17 2.10
H -4.80 -0.88 1.53
H -4.93 0.33 -0.63
H -3.05 0.17 -2.24
H -1.06 -1.18 -1.70
H 0.43 -0.43 -0.25
H 3.07 -1.23 0.34
H 3.98 -1.59 -1.99
H 2.26 -1.51 -2.61
H 3.73 0.70 -1.02
H 2.03 1.25 -2.86
H 2.59 2.78 -0.96
H 1.03 2.96 -1.78
H -1.03 1.99 -0.75
H -2.20 1.40 1.34
H -0.91 1.11 3.44
H 1.55 1.42 3.43
H 2.71 2.01 1.33

### OCC[C@]12CCNCC[C@]1(Nc1ncno1)[C@H](/C=N/O)CCN2, C14H24N6O3

Rotational constants (GHz): 0.346, 0.224, 0.189

47
OCC[C@]12CCNCC[C@]1(Nc1ncno1)[C@H](/C=N/O)CCN2
O -1.61 -2.07 3.18
C -0.56 -2.59 2.39
C 0.17 -1.53 1.56
C -0.71 -0.74 0.57
C -1.47 -1.74 -0.32
C -0.65 -2.48 -1.37
N -0.31 -1.60 -2.48
C 1.01 -0.95 -2.40
C 1.32 -0.33 -1.03
C 0.14 0.30 -0.27
N -0.81 0.88 -1.25
C -0.52 1.93 -2.06
N 0.28 2.95 -1.91
C 0.04 3.65 -3.07
N -0.83 3.14 -3.88
O -1.22 1.96 -3.21
C 0.66 1.46 0.63
C 1.77 1.11 1.57
N 2.98 1.14 1.17
O 3.86 0.81 2.21
C -0.49 2.11 1.40
C -1.30 1.07 2.17
N -1.76 -0.03 1.32
H -2.05 -1.40 2.63
H -0.91 -3.40 1.75
H 0.17 -3.03 3.08
H 0.97 -2.04 1.03
H 0.65 -0.85 2.26
H -1.96 -2.45 0.34
H -2.28 -1.22 -0.85
H 0.23 -2.96 -0.92
H -1.27 -3.29 -1.76
H -0.38 -2.08 -3.36
H 1.02 -0.17 -3.16
H 1.82 -1.65 -2.64
H 1.81 -1.07 -0.39
H 2.08 0.44 -1.20
H -1.20 0.14 -1.82
H 0.54 4.58 -3.31
H 1.07 2.20 -0.06
H 1.58 0.90 2.62
H 4.72 0.92 1.81
H -1.14 2.63 0.69
H -0.10 2.86 2.08
H -0.72 0.65 2.99
H -2.18 1.53 2.62
H -2.43 0.34 0.65

### OCC[C@]12CCNCC[C@]1(Nc1ncno1)[C@@H](/C=N/O)CCN2, C14H24N6O3

Rotational constants (GHz): 0.350, 0.214, 0.183

47
OCC[C@]12CCNCC[C@]1(Nc1ncno1)[C@@H](/C=N/O)CCN2
O -1.96 -2.49 2.66
C -1.08 -1.46 3.11
C -0.91 -0.42 2.02
C -0.13 -0.89 0.77
C 1.26 -1.41 1.18
C 2.08 -0.64 2.23
N 2.24 0.80 2.07
C 2.14 1.33 0.72
C 0.72 1.51 0.18
C -0.00 0.26 -0.31
N 0.73 -0.37 -1.42
C 1.44 0.19 -2.40
N 1.76 1.44 -2.62
C 2.50 1.32 -3.76
N 2.64 0.13 -4.25
O 1.92 -0.67 -3.32
C -1.43 0.64 -0.79
C -1.42 1.73 -1.81
N -2.04 2.81 -1.56
O -1.96 3.70 -2.65
C -2.17 -0.58 -1.36
C -2.15 -1.73 -0.38
N -0.78 -2.00 0.06
H -2.15 -3.07 3.40
H -1.50 -0.97 3.99
H -0.12 -1.90 3.39
H -0.40 0.43 2.46
H -1.91 -0.07 1.75
H 1.86 -1.53 0.28
H 1.12 -2.43 1.58
H 3.07 -1.10 2.22
H 1.68 -0.81 3.23
H 1.59 1.29 2.67
H 2.73 0.70 0.05
H 2.62 2.31 0.71
H 0.76 2.22 -0.64
H 0.10 1.97 0.96
H 0.53 -1.36 -1.50
H 2.95 2.17 -4.26
H -1.98 1.04 0.06
H -0.90 1.60 -2.77
H -2.45 4.46 -2.34
H -1.70 -0.88 -2.29
H -3.20 -0.30 -1.59
H -2.81 -1.52 0.47
H -2.52 -2.64 -0.86
H -0.79 -2.80 0.68

### OCC[C@]12CCNCC[C@]1(Nc1ncno1)[C@@H](/C=N\O)CCN2, C14H24N6O3

Rotational constants (GHz): 0.337, 0.248, 0.183

47
OCC[C@]12CCNCC[C@]1(Nc1ncno1)[C@@H](/C=N\O)CCN2
O 1.89 1.91 3.24
C 0.54 1.48 3.11
C 0.33 0.38 2.08
C 0.25 0.82 0.60
C -0.90 1.82 0.39
C -2.31 1.39 0.74
N -2.76 0.27 -0.08
C -2.36 -1.02 0.46
C -0.93 -1.46 0.10
C 0.13 -0.44 -0.33
N -0.06 0.05 -1.71
C -1.19 0.00 -2.45
N -1.63 0.95 -3.23
C -2.72 0.35 -3.80
N -2.96 -0.88 -3.42
O -1.89 -1.13 -2.52
C 1.48 -1.21 -0.32
C 1.43 -2.39 -1.26
N 2.06 -3.49 -1.12
O 2.81 -3.51 0.08
C 2.68 -0.33 -0.69
C 2.71 0.89 0.21
N 1.42 1.56 0.10
H 2.17 2.28 2.41
H -0.11 2.33 2.93
H 0.29 1.08 4.09
H 1.12 -0.35 2.22
H -0.60 -0.12 2.33
H -0.66 2.72 0.97
H -0.90 2.13 -0.66
H -2.40 1.17 1.82
H -2.97 2.24 0.54
H -3.76 0.30 -0.18
H -2.49 -1.04 1.55
H -3.04 -1.76 0.05
H -0.52 -1.98 0.97
H -0.98 -2.21 -0.68
H 0.41 0.94 -1.83
H -3.37 0.83 -4.51
H 1.65 -1.60 0.68
H 0.86 -2.32 -2.18
H 3.20 -4.38 0.05
H 3.59 -0.92 -0.58
H 2.60 -0.02 -1.73
H 2.96 0.58 1.23
H 3.48 1.58 -0.12
H 1.44 2.50 0.45

### O=C(O)n1cnnc1, C3H3N3O2

Rotational constants (GHz): 5.448, 1.720, 1.307

11
O=C(O)n1cnnc1
O -0.21 2.17 -0.50
C 0.35 1.11 -0.54
O 1.50 0.85 -1.17
N -0.12 -0.04 0.09
C -1.29 -0.14 0.83
N -1.44 -1.34 1.27
N -0.36 -2.10 0.83
C 0.41 -1.31 0.14
H 1.77 1.67 -1.59
H -1.94 0.70 0.98
H 1.33 -1.58 -0.35

### CC(=O)CSCF, C4H7FOS

Rotational constants (GHz): 3.719, 1.365, 1.143

14
CC(=O)CSCF
C -0.97 1.24 -1.48
C -0.94 0.40 -0.23
O -1.71 -0.52 -0.04
C 0.14 0.72 0.78
S 1.66 -0.13 0.29
C 1.19 -1.80 0.72
F 1.21 -2.00 2.09
H 0.02 1.30 -1.92
H -1.68 0.83 -2.19
H -1.27 2.26 -1.22
H -0.16 0.39 1.77
H 0.38 1.78 0.79
H 1.92 -2.46 0.27
H 0.19 -2.02 0.37